# Bond strengths (calculated, gas phase, 298.15 K, ±1.8 kJ/mol)

## CPCO

| bond | radicals formed | bond dissociation enthalpy (kJ/mol) |
| --- | --- | --- |
| C-P | C[PH] + [CH2]O | 280.8 |
| C-P | methyl radical, [CH3] + OC[PH] | 310.8 |
| P-H | C[P]CO + hydrogen atom, [H] | 341.5 |
| C-O | [CH2]PC + hydroxyl radical, [OH] | 366.4 |
| C-H | CP[CH]O + hydrogen atom, [H] | 381.5 |
| C-H | [CH2]PCO + hydrogen atom, [H] | 406.1 |
| O-H | CPC[O] + hydrogen atom, [H] | 408.0 |

## CPCc1ccccc1

| bond | radicals formed | bond dissociation enthalpy (kJ/mol) |
| --- | --- | --- |
| C-P | C[PH] + benzyl radical, [CH2]c1ccccc1 | 255.6 |
| C-P | methyl radical, [CH3] + [PH]Cc1ccccc1 | 309.4 |
| P-H | C[P]Cc1ccccc1 + hydrogen atom, [H] | 337.7 |
| C-H | CP[CH]c1ccccc1 + hydrogen atom, [H] | 365.6 |
| C-H | [CH2]PCc1ccccc1 + hydrogen atom, [H] | 410.7 |
| C-C | [CH2]PC + phenyl radical, [c]1ccccc1 | 415.1 |
| C-H | CPCc1c[c]ccc1 + hydrogen atom, [H] | 470.7 |
| C-H | CPCc1[c]cccc1 + hydrogen atom, [H] | 471.0 |
| C-H | CPCc1cc[c]cc1 + hydrogen atom, [H] | 472.8 |